Calculated positions (Å), a relaxed molecule. Atoms in the order of the SMILES, hydrogens last

CCc1ccc([C@@H]2CO2)cc1:

{"atoms": ["C", "C", "C", "C", "C", "C", "C", "C", "O", "C", "C", "H", "H", "H", "H", "H", "H", "H", "H", "H", "H", "H", "H"],
 "positions": [[0.872, 0.849, -3.38], [1.686, 0.249, -2.234], [0.875, 0.138, -0.973], [0.11, -0.999, -0.711], [-0.683, -1.085, 0.425], [-0.728, -0.027, 1.33], [-1.544, -0.109, 2.567], [-1.442, -1.254, 3.477], [-2.564, -1.108, 2.607], [0.024, 1.116, 1.072], [0.819, 1.194, -0.065], [-0.001, 0.233, -3.593], [0.518, 1.845, -3.116], [1.467, 0.926, -4.289], [2.049, -0.738, -2.522], [2.565, 0.869, -2.047], [0.135, -1.826, -1.409], [-1.286, -1.963, 0.611], [-1.843, 0.843, 2.993], [-0.765, -2.057, 3.214], [-1.658, -1.128, 4.531], [-0.009, 1.947, 1.765], [1.403, 2.087, -0.251]]}

Bonds of each atom but hydrogen, with their lengths:
C1: C2 1.528, H12 1.089, H13 1.090, H14 1.089
C2: C1 1.528, C3 1.503, H15 1.090, H16 1.092
C3: C2 1.503, C4 1.395, C11 1.394
C4: C3 1.395, C5 1.388, H17 1.082
C5: C4 1.388, C6 1.393, H18 1.081
C6: C5 1.393, C7 1.484, C10 1.392
C7: C6 1.484, C8 1.466, O9 1.428, H19 1.085
C8: C7 1.466, O9 1.427, H20 1.083, H21 1.083
O9: C7 1.428, C8 1.427
C10: C6 1.392, C11 1.390, H22 1.083
C11: C3 1.394, C10 1.390, H23 1.083